## Calculated bond dissociation enthalpy by substituent (gas phase, 298.15 K, machine-learned potential, ±0.02 eV)

substituent    molecule               product                        bond dissociation enthalpy (eV)
fluoro         OOc1ccc(F)cc1          OOc1c[c]c(F)cc1 + [H]          4.995
hydroxymethyl  OCc1ccc(OO)cc1         OCc1[c]cc(OO)cc1 + [H]         4.918
H              OOc1ccccc1             OOc1c[c]ccc1 + [H]             4.883
benzyl         OOc1ccc(Cc2ccccc2)cc1  OOc1c[c]c(Cc2ccccc2)cc1 + [H]  4.881
ethynyl        C#Cc1ccc(OO)cc1        C#Cc1[c]cc(OO)cc1 + [H]        4.947